## Computed reaction energies (gas phase, 298.15 K, machine-learned potential, ±0.04 eV)

| reaction | type | ΔH (eV) | ΔG (eV) |
| --- | --- | --- | --- |
| CC(=O)c1cc(O)oc1S + ClCl (chlorine) ⇌ O=C(CCl)c1cc(O)oc1S + Cl (hydrogen chloride) | chlorination of a saturated carbon | -1.043 | -1.016 |
| CC(=O)c1cc(O)oc1S + O[N+](=O)[O-] (nitric acid) ⇌ CC(=O)c1c(S)oc(O)c1[N+](=O)[O-] + O (water) | nitration of the aromatic ring with nitric acid | -1.273 | -1.142 |
| CC(=O)c1cc(O)oc1S + C (methane) ⇌ CC (ethane) + O=Cc1cc(O)oc1S | exchange of groups with methane | 0.445 | 0.415 |
| CC(=O)c1cc(O)oc1S + [H][H] (hydrogen) ⇌ CC(O)c1cc(O)oc1S | hydrogenation of the C=O bond | -0.357 | 0.023 |
| CC(=O)c1cc(O)oc1S + ClCl (chlorine) ⇌ CC(=O)c1c(S)oc(O)c1Cl + Cl (hydrogen chloride) | chlorination of the aromatic ring | -1.065 | -1.011 |
| CC(=O)c1cc(O)oc1S + CO (methanol) ⇌ COC(C)(O)c1cc(O)oc1S | addition of methanol to the carbonyl group | -0.118 | 0.458 |
| CC(=O)c1cc(O)oc1S + C#N (hydrogen cyanide) ⇌ CC(O)(C#N)c1cc(O)oc1S | addition of hydrogen cyanide to the carbonyl group | -0.248 | 0.266 |
| CC(=O)c1cc(O)oc1S + CN (methylamine) ⇌ CN=C(C)c1cc(O)oc1S + O (water) | imine formation with methylamine | -0.011 | 0.040 |
| CC(=O)c1cc(S(C)(=O)=O)oc1N(C)C + C (methane) ⇌ CC (ethane) + CN(C)c1oc(S(C)(=O)=O)cc1C=O | exchange of groups with methane | 0.369 | 0.351 |
| CC(=O)c1cc(S(C)(=O)=O)oc1N(C)C + O[N+](=O)[O-] (nitric acid) ⇌ CC(=O)c1c(N(C)C)oc(S(C)(=O)=O)c1[N+](=O)[O-] + O (water) | nitration of the aromatic ring with nitric acid | -0.787 | -0.707 |
| CC(=O)c1cc(S(C)(=O)=O)oc1N(C)C + C (methane) ⇌ CC=O (acetaldehyde) + Cc1cc(S(C)(=O)=O)oc1N(C)C | exchange of groups with methane | 0.526 | 0.437 |
| CC(=O)c1cc(S(C)(=O)=O)oc1N(C)C + ClCl (chlorine) ⇌ CC(=O)c1c(N(C)C)oc(S(C)(=O)=O)c1Cl + Cl (hydrogen chloride) | chlorination of the aromatic ring | -0.969 | -0.915 |
| CC(=O)c1cc(S(C)(=O)=O)oc1N(C)C + CN (methylamine) ⇌ CN=C(C)c1cc(S(C)(=O)=O)oc1N(C)C + O (water) | imine formation with methylamine | 0.060 | 0.141 |
| CC(=O)c1cc(S(C)(=O)=O)oc1N(C)C + [H][H] (hydrogen) ⇌ CC(O)c1cc(S(C)(=O)=O)oc1N(C)C | hydrogenation of the C=O bond | -0.425 | -0.024 |
| CC(=O)c1cc(S(C)(=O)=O)oc1N(C)C + NO (hydroxylamine) ⇌ CC(=NO)c1cc(S(C)(=O)=O)oc1N(C)C + O (water) | oxime formation | -0.376 | -0.278 |
| CC(=O)c1cc(S(C)(=O)=O)oc1N(C)C + O (water) ⇌ CN(C)c1oc(S(C)(=O)=O)cc1C(C)(O)O | hydration of the carbonyl group | -0.082 | 0.469 |
| CC(=O)c1oc(Br)cc1C(C)(C)C + CO (methanol) ⇌ COC(C)(O)c1oc(Br)cc1C(C)(C)C | addition of methanol to the carbonyl group | -0.118 | 0.466 |
| CC(=O)c1oc(Br)cc1C(C)(C)C + O (water) ⇌ CC(C)(C)c1cc(Br)oc1C(C)(O)O | hydration of the carbonyl group | 0.073 | 0.601 |
| CC(=O)c1oc(Br)cc1C(C)(C)C + ClCl (chlorine) ⇌ CC(=O)c1oc(Br)c(Cl)c1C(C)(C)C + Cl (hydrogen chloride) | chlorination of the aromatic ring | -0.937 | -0.902 |
| CC(=O)c1oc(Br)cc1C(C)(C)C + C (methane) ⇌ CC (ethane) + CC(C)(C)c1cc(Br)oc1C=O | exchange of groups with methane | 0.417 | 0.386 |
| CC(=O)c1oc(Br)cc1C(C)(C)C + O[N+](=O)[O-] (nitric acid) ⇌ CC(=O)c1oc(Br)c([N+](=O)[O-])c1C(C)(C)C + O (water) | nitration of the aromatic ring with nitric acid | -0.770 | -0.710 |
| CC(=O)c1oc(Br)cc1C(C)(C)C + CN (methylamine) ⇌ CN=C(C)c1oc(Br)cc1C(C)(C)C + O (water) | imine formation with methylamine | 0.051 | 0.096 |
| CC(=O)c1oc(Br)cc1C(C)(C)C + ClCl (chlorine) ⇌ CC(=O)c1oc(Br)cc1C(C)(C)CCl + Cl (hydrogen chloride) | chlorination of a saturated carbon | -1.272 | -1.237 |
| CC(=O)c1oc(Br)cc1C(C)(C)C + [H][H] (hydrogen) ⇌ CC(O)c1oc(Br)cc1C(C)(C)C | hydrogenation of the C=O bond | -0.456 | -0.091 |
| CC(C)(C)c1cc(Br)c(Cc2ccccc2)o1 + ClCl (chlorine) ⇌ CC(C)(C)c1cc(Br)c(Cc2ccccc2Cl)o1 + Cl (hydrogen chloride) | chlorination of the aromatic ring | -1.294 | -1.254 |
| CC(C)(C)c1cc(Br)c(Cc2ccccc2)o1 + ClCl (chlorine) ⇌ CC(C)(CCl)c1cc(Br)c(Cc2ccccc2)o1 + Cl (hydrogen chloride) | chlorination of a saturated carbon | -1.225 | -1.190 |
| CC(C)(C)c1cc(Br)c(Cc2ccccc2)o1 + C (methane) ⇌ Cc1ccccc1 (toluene) + Cc1oc(C(C)(C)C)cc1Br | exchange of groups with methane | 0.108 | -0.060 |
| CC(C)(C)c1cc(Br)c(Cc2ccccc2)o1 + ClCl (chlorine) ⇌ CC(C)(C)c1cc(Br)c(C(Cl)c2ccccc2)o1 + Cl (hydrogen chloride) | chlorination of a saturated carbon | -1.175 | -1.149 |
| CC(C)(C)c1cc(Br)c(Cc2ccccc2)o1 + O[N+](=O)[O-] (nitric acid) ⇌ CC(C)(C)c1cc(Br)c(Cc2ccccc2[N+](=O)[O-])o1 + O (water) | nitration of the aromatic ring with nitric acid | -1.260 | -1.166 |
| CC(C)(C)c1cc(Br)c(Cc2ccccc2)o1 + Cl (hydrogen chloride) ⇌ CC(C)(C)c1cc(Cl)c(Cc2ccccc2)o1 + Br (hydrogen bromide) | exchange of bromine for chlorine | 0.072 | 0.066 |
| CC(C)(C)c1cc(Br)c(Cc2ccccc2)o1 + O[N+](=O)[O-] (nitric acid) ⇌ CC(C)(C)c1cc(Br)c(Cc2cccc([N+](=O)[O-])c2)o1 + O (water) | nitration of the aromatic ring with nitric acid | -1.335 | -1.251 |
| CC(C)(C)c1cc(Br)c(Cc2ccccc2)o1 + ClCl (chlorine) ⇌ CC(C)(C)c1oc(Cc2ccccc2)c(Br)c1Cl + Cl (hydrogen chloride) | chlorination of the aromatic ring | -1.060 | -1.031 |
| CC(C)(C)c1cc(C=O)c(CN)o1 + NO (hydroxylamine) ⇌ CC(C)(C)c1cc(C=NO)c(CN)o1 + O (water) | oxime formation | -0.536 | -0.492 |
| CC(C)(C)c1cc(C=O)c(CN)o1 + C#N (hydrogen cyanide) ⇌ CC(C)(C)c1cc(C(O)C#N)c(CN)o1 | addition of hydrogen cyanide to the carbonyl group | -0.529 | -0.010 |
| CC(C)(C)c1cc(C=O)c(CN)o1 + CN (methylamine) ⇌ CN=Cc1cc(C(C)(C)C)oc1CN + O (water) | imine formation with methylamine | -0.177 | -0.120 |
| CC(C)(C)c1cc(C=O)c(CN)o1 + C (methane) ⇌ CN (methylamine) + Cc1oc(C(C)(C)C)cc1C=O | exchange of groups with methane | 0.161 | 0.060 |
| CC(C)(C)c1cc(C=O)c(CN)o1 + [H][H] (hydrogen) ⇌ CC(C)(C)c1cc(CO)c(CN)o1 | hydrogenation of the C=O bond | -0.626 | -0.240 |
| CC(C)(C)c1cc(C=O)c(CN)o1 + ClCl (chlorine) ⇌ CC(C)(C)c1cc(C=O)c(C(N)Cl)o1 + Cl (hydrogen chloride) | chlorination of a saturated carbon | -1.388 | -1.364 |
| CC(C)(C)c1cc(C=O)c(CN)o1 + O[N+](=O)[O-] (nitric acid) ⇌ CC(C)(C)c1oc(CN)c(C=O)c1[N+](=O)[O-] + O (water) | nitration of the aromatic ring with nitric acid | -0.988 | -0.901 |
| CC(C)(C)c1cc(C=O)c(CN)o1 + OO (hydrogen peroxide) ⇌ CC(C)(C)c1cc(C(=O)O)c(CN)o1 + O (water) | oxidation of the C(=O)-H group with hydrogen peroxide | -3.818 | -3.755 |
| CC(C)(C)c1cc(C=O)oc1C(N)=O + CN (methylamine) ⇌ CN=Cc1cc(C(C)(C)C)c(C(N)=O)o1 + O (water) | imine formation with methylamine | -0.267 | -0.215 |
| CC(C)(C)c1cc(C=O)oc1C(N)=O + OO (hydrogen peroxide) ⇌ CC(C)(C)c1cc(C(=O)O)oc1C(N)=O + O (water) | oxidation of the C(=O)-H group with hydrogen peroxide | -3.748 | -3.691 |
| CC(C)(C)c1cc(C=O)oc1C(N)=O + [H][H] (hydrogen) ⇌ CC(C)(C)c1cc(CO)oc1C(N)=O | hydrogenation of the C=O bond | -0.662 | -0.314 |
| CC(C)(C)c1cc(C=O)oc1C(N)=O + C#N (hydrogen cyanide) ⇌ CC(C)(C)c1cc(C(O)C#N)oc1C(N)=O | addition of hydrogen cyanide to the carbonyl group | -0.395 | 0.072 |
| CC(C)(C)c1cc(C=O)oc1C(N)=O + ClCl (chlorine) ⇌ CC(C)(CCl)c1cc(C=O)oc1C(N)=O + Cl (hydrogen chloride) | chlorination of a saturated carbon | -1.279 | -1.243 |
| CC(C)(C)c1cc(C=O)oc1C(N)=O + C (methane) ⇌ Cc1oc(C=O)cc1C(C)(C)C + NC=O (formamide) | exchange of groups with methane | 0.343 | 0.206 |
| CC(C)(C)c1cc(C=O)oc1C(N)=O + NO (hydroxylamine) ⇌ CC(C)(C)c1cc(C=NO)oc1C(N)=O + O (water) | oxime formation | -0.603 | -0.542 |
| CC(C)(C)c1cc(C=O)oc1C(N)=O + O (water) ⇌ CC(C)(C)c1cc(C=O)oc1C(=O)O + N (ammonia) | hydrolysis of the C(=O)-N bond | 0.178 | 0.188 |
| CC(C)(C)c1cc(Cc2ccccc2)c(CN)o1 + ClCl (chlorine) ⇌ CC(C)(C)c1cc(Cc2ccccc2Cl)c(CN)o1 + Cl (hydrogen chloride) | chlorination of the aromatic ring | -1.285 | -1.239 |
| CC(C)(C)c1cc(Cc2ccccc2)c(CN)o1 + C (methane) ⇌ CC (ethane) + CC(C)c1cc(Cc2ccccc2)c(CN)o1 | exchange of groups with methane | 0.259 | 0.180 |
| CC(C)(C)c1cc(Cc2ccccc2)c(CN)o1 + ClCl (chlorine) ⇌ CC(C)(C)c1cc(Cc2ccc(Cl)cc2)c(CN)o1 + Cl (hydrogen chloride) | chlorination of the aromatic ring | -1.272 | -1.245 |
| CC(C)(C)c1cc(Cc2ccccc2)c(CN)o1 + ClCl (chlorine) ⇌ CC(C)(C)c1cc(C(Cl)c2ccccc2)c(CN)o1 + Cl (hydrogen chloride) | chlorination of a saturated carbon | -1.233 | -1.214 |
| CC(C)(C)c1cc(Cc2ccccc2)c(CN)o1 + O[N+](=O)[O-] (nitric acid) ⇌ CC(C)(C)c1oc(CN)c(Cc2ccccc2)c1[N+](=O)[O-] + O (water) | nitration of the aromatic ring with nitric acid | -1.126 | -1.033 |
| CC(C)(C)c1cc(Cc2ccccc2)c(CN)o1 + C (methane) ⇌ CN (methylamine) + Cc1oc(C(C)(C)C)cc1Cc1ccccc1 | exchange of groups with methane | 0.190 | 0.088 |
| CC(C)(C)c1cc(Cc2ccccc2)c(CN)o1 + O[N+](=O)[O-] (nitric acid) ⇌ CC(C)(C)c1cc(Cc2cccc([N+](=O)[O-])c2)c(CN)o1 + O (water) | nitration of the aromatic ring with nitric acid | -1.352 | -1.277 |
| CC(C)(C)c1cc(Cc2ccccc2)c(CN)o1 + ClCl (chlorine) ⇌ CC(C)(C)c1cc(Cc2ccccc2)c(C(N)Cl)o1 + Cl (hydrogen chloride) | chlorination of a saturated carbon | -1.451 | -1.417 |
| CC(C)(C)c1cc(F)c(Br)o1 + Cl (hydrogen chloride) ⇌ CC(C)(C)c1cc(F)c(Cl)o1 + Br (hydrogen bromide) | exchange of bromine for chlorine | 0.047 | 0.046 |
| CC(C)(C)c1cc(F)c(Br)o1 + ClCl (chlorine) ⇌ CC(C)(CCl)c1cc(F)c(Br)o1 + Cl (hydrogen chloride) | chlorination of a saturated carbon | -1.216 | -1.183 |
| CC(C)(C)c1cc(F)c(Br)o1 + C (methane) ⇌ CC(C)C (isobutane) + Cc1cc(F)c(Br)o1 | exchange of groups with methane | 0.211 | 0.113 |
| CC(C)(C)c1cc(F)c(Br)o1 + ClCl (chlorine) ⇌ CC(C)(C)c1oc(Br)c(F)c1Cl + Cl (hydrogen chloride) | chlorination of the aromatic ring | -1.001 | -0.974 |
| CC(C)(C)c1cc(F)c(Br)o1 + O[N+](=O)[O-] (nitric acid) ⇌ CC(C)(C)c1oc(Br)c(F)c1[N+](=O)[O-] + O (water) | nitration of the aromatic ring with nitric acid | -0.858 | -0.780 |
| CC(C)(C)c1cc(F)oc1C(F)(F)F + ClCl (chlorine) ⇌ CC(C)(C)c1c(C(F)(F)F)oc(F)c1Cl + Cl (hydrogen chloride) | chlorination of the aromatic ring | -0.962 | -0.938 |
| CC(C)(C)c1cc(F)oc1C(F)(F)F + ClCl (chlorine) ⇌ CC(C)(CCl)c1cc(F)oc1C(F)(F)F + Cl (hydrogen chloride) | chlorination of a saturated carbon | -1.226 | -1.197 |
| CC(C)(C)c1cc(F)oc1C(F)(F)F + O[N+](=O)[O-] (nitric acid) ⇌ CC(C)(C)c1c(C(F)(F)F)oc(F)c1[N+](=O)[O-] + O (water) | nitration of the aromatic ring with nitric acid | -0.770 | -0.698 |
| CC(C)(C)c1cc(O)oc1S(C)(=O)=O + ClCl (chlorine) ⇌ CC(C)(CCl)c1cc(O)oc1S(C)(=O)=O + Cl (hydrogen chloride) | chlorination of a saturated carbon | -1.309 | -1.277 |
| CC(C)(C)c1cc(O)oc1S(C)(=O)=O + ClCl (chlorine) ⇌ CC(C)(C)c1c(S(C)(=O)=O)oc(O)c1Cl + Cl (hydrogen chloride) | chlorination of the aromatic ring | -0.945 | -0.909 |
| CC(C)(C)c1cc(O)oc1S(C)(=O)=O + O[N+](=O)[O-] (nitric acid) ⇌ CC(C)(C)c1c(S(C)(=O)=O)oc(O)c1[N+](=O)[O-] + O (water) | nitration of the aromatic ring with nitric acid | -1.124 | -1.015 |
| CC(C)(C)c1cc(O)oc1S(C)(=O)=O + ClCl (chlorine) ⇌ CC(C)(C)c1cc(O)oc1S(=O)(=O)CCl + Cl (hydrogen chloride) | chlorination of a saturated carbon | -0.995 | -0.958 |
| CC(C)(C)c1cc(O)oc1S(C)(=O)=O + C (methane) ⇌ CC (ethane) + CC(C)c1cc(O)oc1S(C)(=O)=O | exchange of groups with methane | 0.106 | 0.014 |
| CC(C)(C)c1cc(O)oc1S(C)(=O)=O + C (methane) ⇌ CC(C)C (isobutane) + Cc1cc(O)oc1S(C)(=O)=O | exchange of groups with methane | 0.085 | -0.052 |
| CC(C)(C)c1cc(S)oc1N + C (methane) ⇌ CC (ethane) + CC(C)c1cc(S)oc1N | exchange of groups with methane | 0.180 | 0.100 |
| CC(C)(C)c1cc(S)oc1N + ClCl (chlorine) ⇌ CC(C)(C)c1c(N)oc(S)c1Cl + Cl (hydrogen chloride) | chlorination of the aromatic ring | -1.133 | -1.091 |
| CC(C)(C)c1cc(S)oc1N + ClCl (chlorine) ⇌ CC(C)(CCl)c1cc(S)oc1N + Cl (hydrogen chloride) | chlorination of a saturated carbon | -1.305 | -1.250 |
| CC(C)(C)c1cc(S)oc1N + O[N+](=O)[O-] (nitric acid) ⇌ CC(C)(C)c1c(N)oc(S)c1[N+](=O)[O-] + O (water) | nitration of the aromatic ring with nitric acid | -1.053 | -0.945 |
| CC(C)(C)c1oc(CO)cc1Cc1ccccc1 + ClCl (chlorine) ⇌ CC(C)(C)c1oc(CO)cc1Cc1cccc(Cl)c1 + Cl (hydrogen chloride) | chlorination of the aromatic ring | -1.293 | -1.256 |
| CC(C)(C)c1oc(CO)cc1Cc1ccccc1 + O[N+](=O)[O-] (nitric acid) ⇌ CC(C)(C)c1oc(CO)cc1Cc1ccccc1[N+](=O)[O-] + O (water) | nitration of the aromatic ring with nitric acid | -1.237 | -1.153 |
| CC(C)(C)c1oc(CO)cc1Cc1ccccc1 + ClCl (chlorine) ⇌ CC(C)(C)c1oc(C(O)Cl)cc1Cc1ccccc1 + Cl (hydrogen chloride) | chlorination of a saturated carbon | -1.398 | -1.350 |
| CC(C)(C)c1oc(CO)cc1Cc1ccccc1 + C (methane) ⇌ CC (ethane) + CC(C)c1oc(CO)cc1Cc1ccccc1 | exchange of groups with methane | 0.155 | 0.074 |
| CC(C)(C)c1oc(CO)cc1Cc1ccccc1 + ClCl (chlorine) ⇌ CC(C)(C)c1oc(CO)c(Cl)c1Cc1ccccc1 + Cl (hydrogen chloride) | chlorination of the aromatic ring | -1.218 | -1.192 |
| CC(C)(C)c1oc(CO)cc1Cc1ccccc1 + ClCl (chlorine) ⇌ CC(C)(C)c1oc(CO)cc1C(Cl)c1ccccc1 + Cl (hydrogen chloride) | chlorination of a saturated carbon | -1.194 | -1.172 |
| CC(C)(C)c1oc(CO)cc1Cc1ccccc1 ⇌ CC(C)(C)c1oc(C=O)cc1Cc1ccccc1 + [H][H] (hydrogen) | loss of hydrogen from the alcohol | 0.625 | 0.267 |
| CC(C)(C)c1oc(CO)cc1Cc1ccccc1 + O[N+](=O)[O-] (nitric acid) ⇌ CC(C)(C)c1oc(CO)c([N+](=O)[O-])c1Cc1ccccc1 + O (water) | nitration of the aromatic ring with nitric acid | -1.286 | -1.178 |